Computed molecules in contact (isolated molecules, best geometry found, against the relaxed molecules far apart, machine-learned potential, ±0.1 kcal/mol)

{"pair": "NC[C@@H]1C=CC1 with c1ccsc1 (thiophene)", "binding_energy_kcal_per_mol": 3.9, "closest_contact": "H···H 2.83 Å"}
{"pair": "C#CC(N)=O with C#C (acetylene)", "binding_energy_kcal_per_mol": 4.8, "closest_contact": "O···H 2.26 Å"}
{"pair": "CCCC(Cl)Cl with CC#N (acetonitrile)", "binding_energy_kcal_per_mol": 5.1, "closest_contact": "H···N 2.43 Å"}
{"pair": "[SiH3]OC[C@@H]1CO1 with ClC(Cl)Cl (chloroform)", "binding_energy_kcal_per_mol": 5.4, "closest_contact": "O···H 2.19 Å"}

24
NC[C@@H]1C=CC1 and c1ccsc1, binding energy 3.9 kcal/mol
N -0.1847 2.4387 -0.0258
C 0.8863 2.0193 -0.9311
C 0.7852 0.5366 -1.2179
C 1.1674 -0.4079 -0.0905
C 2.2167 -0.9199 -0.7490
C 2.0038 -0.0724 -1.9848
H -0.0666 1.9816 0.8709
H -0.1232 3.4329 0.1505
H 0.7741 2.5732 -1.8652
H 1.8911 2.2292 -0.5426
H -0.1811 0.3139 -1.6741
H 0.7261 -0.6036 0.8778
H 2.9480 -1.6777 -0.5061
H 2.7951 0.6433 -2.2123
H 1.7435 -0.6162 -2.8926
C -1.8024 -2.2929 1.6026
C -2.1949 -1.5135 0.4780
C -2.2275 -0.1771 0.7537
S -1.7834 0.1380 2.3763
C -1.5449 -1.5265 2.7032
H -1.7153 -3.3680 1.5946
H -2.4299 -1.9251 -0.4912
H -2.4408 0.6446 0.0915
H -1.2427 -1.8505 3.6843

12
C#CC(N)=O and C#C, binding energy 4.8 kcal/mol
C -3.1856 -1.0780 1.3101
C -2.1194 -0.8326 0.8059
C -0.8273 -0.5601 0.1820
N -0.2759 0.6173 0.5524
O -0.3154 -1.3397 -0.5995
H -4.1265 -1.3088 1.7459
H -0.7407 1.2146 1.2079
H 0.6185 0.8788 0.1723
C 2.3727 0.1313 -1.3949
C 3.1249 1.0679 -1.3031
H 1.6710 -0.6727 -1.4389
H 3.8037 1.8819 -1.2402

20
CCCC(Cl)Cl and CC#N, binding energy 5.1 kcal/mol
C 2.3354 -0.1444 -2.7348
C 1.2537 0.2560 -1.7419
C 0.9605 -0.8690 -0.7586
C -0.0791 -0.4917 0.2702
Cl -0.2277 -1.7619 1.5099
Cl -1.6716 -0.2229 -0.4824
H 2.5522 0.6666 -3.4276
H 2.0233 -1.0103 -3.3193
H 3.2616 -0.4052 -2.2224
H 1.5672 1.1437 -1.1881
H 0.3412 0.5225 -2.2751
H 1.8699 -1.1266 -0.2115
H 0.6296 -1.7671 -1.2825
H 0.1604 0.4239 0.8004
C -2.9095 0.5361 2.9293
C -1.7018 1.3158 2.6901
N -0.7380 1.9210 2.4892
H -3.4298 0.9183 3.8032
H -3.5597 0.5991 2.0611
H -2.6380 -0.5039 3.0908